Relaxed molecules, calculated positions (bohr). Atoms in no particular order

O1: at (-0.745, 7.436, 3.388)
O2: at (0.755, 3.289, 2.610)
C3: at (-0.871, -0.741, 1.248)
C4: at (-0.600, -2.942, -0.175)
C5: at (3.376, -1.336, -1.796)
S6: at (-1.032, 5.466, 1.632)
H7: at (-2.557, -6.136, -1.733)
H8: at (-0.478, 5.473, -2.282)
C9: at (0.976, 1.106, 1.113)
C10: at (-2.556, -4.994, -0.026)
H11: at (-2.506, -0.442, 2.435)
O12: at (0.341, 6.304, -0.879)
C13: at (1.537, -3.209, -1.697)
H14: at (4.502, 2.352, -0.419)
C15: at (3.109, 0.862, -0.383)
H16: at (-2.178, -6.243, 1.569)
O17: at (-3.417, 4.447, 0.954)
H18: at (5.021, -1.581, -2.981)
H19: at (1.762, -4.910, -2.810)
H20: at (-4.437, -4.206, 0.230)

Bonds of each atom but hydrogen, with their lengths:
O1: S6 2.655
O2: S6 2.981, C9 2.656
C3: C4 2.635, C9 2.616, H11 2.042
C4: C3 2.635, C10 2.839, C13 2.637
C5: C13 2.627, C15 2.627, H18 2.042
S6: O1 2.655, O2 2.981, O12 2.982, O17 2.681
C9: O2 2.656, C3 2.616, C15 2.617
C10: C4 2.839, H7 2.054, H16 2.061, H20 2.055
O12: S6 2.982, H8 1.825
C13: C4 2.637, C5 2.627, H19 2.045
C15: C5 2.627, C9 2.617, H14 2.040
O17: S6 2.681

Double bonds: O1=S6, S6=O17
Aromatic bonds: C3:C4, C3:C9, C4:C13, C5:C13, C5:C15, C9:C15

SMILES: Cc1cccc(OS(=O)(=O)O)c1

Atoms in the order of the SMILES: C10, C4, C13, C5, C15, C9, O2, S6, O17, O1, O12, C3


C1: at (6.656, -1.118, -1.840)
C2: at (2.572, 0.748, -4.974)
H3: at (1.101, 1.451, -6.206)
H4: at (6.654, -2.464, -3.398)
H5: at (-1.867, 1.281, -2.975)
C6: at (-3.970, 0.516, 1.640)
C7: at (2.062, 0.200, -2.553)
H8: at (-2.936, 1.829, 5.372)
H9: at (3.359, -2.592, 0.010)
H10: at (-5.137, -3.375, 1.038)
H11: at (7.946, -1.823, -0.400)
H12: at (-5.077, 1.224, 0.045)
H13: at (0.001, -0.605, 2.158)
C14: at (4.023, -0.787, -0.742)
C15: at (-4.040, 2.479, 3.756)
C16: at (-1.313, 0.110, 0.749)
H17: at (-5.972, 2.793, 4.396)
C18: at (-5.128, -1.970, 2.540)
H19: at (-3.257, 4.277, 3.130)
H20: at (4.431, 0.513, -5.778)
H21: at (-4.045, -2.731, 4.123)
C22: at (-0.512, 0.570, -1.607)
H23: at (-7.066, -1.682, 3.181)
H24: at (4.106, 0.492, 0.878)
H25: at (7.405, 0.667, -2.541)

Bonds of each atom but hydrogen, with their lengths:
C1: H4 2.059, H11 2.058, C14 2.872, H25 2.059
C2: H3 2.043, C7 2.534, H20 2.039
C6: H12 2.067, C15 2.887, C16 2.832, C18 2.886
C7: C2 2.534, C14 2.846, C22 2.767
C14: C1 2.872, C7 2.846, H9 2.065, H24 2.066
C15: C6 2.887, H8 2.062, H17 2.059, H19 2.059
C16: C6 2.832, H13 2.055, C22 2.531
C18: C6 2.886, H10 2.057, H21 2.063, H23 2.061
C22: H5 2.053, C7 2.767, C16 2.531

Double bonds: C2=C7, C16=C22

C22=C16 E: C7 and C6 on opposite sides

SMILES: C=C(/C=C/C(C)C)CC

Atoms in the order of the SMILES: C2, C7, C22, C16, C6, C15, C18, C14, C1


C1: at (-2.986, 0.479, -4.381)
C2: at (-3.490, 1.234, 0.027)
H3: at (4.547, -4.427, 4.460)
H4: at (1.837, 3.204, 3.050)
C5: at (3.035, 2.575, 1.520)
C6: at (3.890, -0.161, 1.518)
H7: at (4.117, -0.977, -0.346)
O8: at (-4.189, 3.420, -7.359)
Si9: at (2.859, -2.248, 4.094)
C10: at (-2.400, -1.104, 0.553)
H11: at (-3.745, -3.098, 3.796)
H12: at (-1.305, -3.022, -5.487)
O13: at (-2.587, -0.108, -8.677)
C14: at (-1.902, -1.863, -3.921)
H15: at (2.765, -0.650, 6.395)
H16: at (2.623, 3.420, -0.290)
O17: at (0.052, -3.506, 3.601)
H18: at (-4.616, 3.860, -2.895)
H19: at (7.141, 2.391, 0.732)
H20: at (-0.757, -4.449, -1.021)
N21: at (-3.278, 1.328, -7.004)
C22: at (5.718, 1.964, 2.129)
C23: at (-3.796, 2.050, -2.449)
H24: at (-2.050, -0.320, 4.500)
H25: at (6.329, 2.179, 4.066)
C26: at (-2.105, -1.972, 3.253)
C27: at (-1.615, -2.643, -1.435)
H28: at (-4.087, 2.445, 1.563)

Bonds of each atom but hydrogen, with their lengths:
C1: C14 2.621, N21 2.772, C23 2.619
C2: C10 2.633, C23 2.625, H28 2.045
C5: H4 2.042, C6 2.866, H16 2.040, C22 2.818
C6: C5 2.866, H7 2.047, Si9 3.472, C22 2.869
O8: N21 2.309
Si9: H3 2.781, C6 3.472, H15 2.803, O17 3.115
C10: C2 2.633, C26 2.851, C27 2.634
O13: N21 2.311
C14: C1 2.621, H12 2.038, C27 2.621
O17: Si9 3.115, C26 2.670
N21: C1 2.772, O8 2.309, O13 2.311
C22: C5 2.818, C6 2.869, H19 2.039, H25 2.042
C23: C1 2.619, C2 2.625, H18 2.037
C26: C10 2.851, H11 2.062, O17 2.670, H24 2.071
C27: C10 2.634, C14 2.621, H20 2.042

Double bond: O13=N21
Aromatic bonds: C1:C14, C1:C23, C2:C10, C2:C23, C10:C27, C14:C27

SMILES: O=[N+]([O-])c1ccc(CO[SiH2]C2CC2)cc1

Atoms in the order of the SMILES: O13, N21, O8, C1, C14, C27, C10, C26, O17, Si9, C6, C22, C5, C2, C23


H1: at (3.618, -2.944, 0.640)
H2: at (7.670, 3.457, 3.646)
H3: at (8.161, 0.792, 1.705)
H4: at (-8.037, -0.955, -3.292)
C5: at (1.955, 2.332, 5.807)
C6: at (2.714, 3.117, 0.156)
Si7: at (3.661, 1.120, 2.966)
C8: at (-6.769, -1.423, -4.851)
H9: at (3.428, -3.428, 3.947)
H10: at (-3.595, 2.450, -4.189)
H11: at (-4.961, -3.309, -0.331)
H12: at (-4.270, 1.387, -1.128)
C13: at (-0.428, 1.044, -2.265)
C14: at (-4.050, -1.601, -3.927)
C15: at (7.147, 1.483, 3.361)
H16: at (-0.084, 2.291, 5.502)
C17: at (-3.773, -3.698, -1.974)
H18: at (-6.981, 0.027, -6.299)
H19: at (2.898, 5.125, 0.582)
C20: at (-3.216, 0.931, -2.839)
C21: at (2.787, -2.240, 2.388)
H22: at (7.814, 0.419, 4.997)
H23: at (-2.819, -2.030, -5.525)
H24: at (0.742, -2.452, 2.242)
H25: at (-7.390, -3.217, -5.648)
O26: at (0.068, 2.769, -0.474)
O27: at (1.173, -0.204, -3.303)
H28: at (-4.358, -5.511, -2.758)
H29: at (2.368, 1.182, 7.467)
H30: at (2.492, 4.275, 6.237)
H31: at (3.861, 2.693, -1.501)
H32: at (-1.823, -3.882, -1.342)

Bonds of each atom but hydrogen, with their lengths:
C5: Si7 3.529, H16 2.062, H29 2.061, H30 2.061
C6: Si7 3.575, H19 2.061, O26 2.742, H31 2.059
Si7: C5 3.529, C6 3.575, C15 3.527, C21 3.520
C8: H4 2.063, C14 2.877, H18 2.060, H25 2.059
C13: C20 2.849, O26 2.536, O27 2.280
C14: C8 2.877, C17 2.879, C20 2.879, H23 2.062
C15: H2 2.062, H3 2.061, Si7 3.527, H22 2.062
C17: H11 2.064, C14 2.879, H28 2.060, H32 2.058
C20: H10 2.067, H12 2.061, C13 2.849, C14 2.879
C21: H1 2.060, Si7 3.520, H9 2.062, H24 2.061
O26: C6 2.742, C13 2.536
O27: C13 2.280

Double bond: C13=O27

SMILES: CC(C)CC(=O)OC[Si](C)(C)C

Atoms in the order of the SMILES: C17, C14, C8, C20, C13, O27, O26, C6, Si7, C21, C5, C15